# Conformers (computed, isolated molecules, atoms numbered as in the SMILES, hydrogens last, ±0.4 kJ/mol)

## C#C[C@H]1N[C@@H]2CC[C@H](P(C)C)N(CC)[C@H]2CO1

{"conformer": "1", "shape": "C7-C8-P9-C10 141°; C8-N12-C13-C14 61°; C2 on C3 axial; C6 on C5 equatorial; N12 on C15 equatorial; N4 on C5 equatorial; P9 on C8 axial; C13 on N12 equatorial; C16 on C15 equatorial", "relative_energy_kj_per_mol": 0.00}
{"conformer": "2", "shape": "C7-C8-P9-C10 150°; C8-N12-C13-C14 137°; C2 on C3 axial; C6 on C5 equatorial; N12 on C15 equatorial; N4 on C5 equatorial; P9 on C8 axial; C13 on N12 equatorial; C16 on C15 equatorial", "relative_energy_kj_per_mol": 3.02}
{"conformer": "3", "shape": "C7-C8-P9-C10 76°; C8-N12-C13-C14 52°; C2 on C3 axial; C6 on C5 equatorial; N12 on C15 equatorial; N4 on C5 equatorial; P9 on C8 axial; C13 on N12 equatorial; C16 on C15 equatorial", "relative_energy_kj_per_mol": 3.54}
{"conformer": "4", "shape": "C7-C8-P9-C10 165°; C8-N12-C13-C14 -83°", "relative_energy_kj_per_mol": 21.66}
{"conformer": "5", "shape": "C7-C8-P9-C10 167°; C8-N12-C13-C14 163°", "relative_energy_kj_per_mol": 22.38}

## C#C[C@H]1N[C@@H]2CC[C@H]2CS1

{"conformer": "1", "shape": "C2 on C3 axial; C6 on C5 equatorial; C7 on C8 equatorial", "relative_energy_kj_per_mol": 0.00}
{"conformer": "2", "shape": "C2 on C3 axial; C6 on C5 equatorial; C7 on C8 equatorial", "relative_energy_kj_per_mol": 6.15}
{"conformer": "3", "shape": "differs in other angles", "relative_energy_kj_per_mol": 8.66}